**Acidities of CS(=O)(=O)C1CO1 (calculated, isolated molecules, 298.15 K, ±0.4 kcal/mol)**

| ion formed | atom | deprotonation enthalpy (kcal/mol) |
| --- | --- | --- |
| [CH2-]S(=O)(=O)C1CO1 | C | 361.7 |
| CS(=O)(=O)[C-]1CO1 | C | 367.5 |